Conformers, calculated (isolated molecules, atoms numbered as in the SMILES, hydrogens last, ±0.1 kcal/mol)

CC(=O)Oc1cccc(/C=C/C2CC2)c1:

| conformer | shape | relative energy (kcal/mol) |
| --- | --- | --- |
| 1 | C1-C2-O4-C5 -179°; C2-O4-C5-C6 70°; C8-C9-C10-C11 176°; C10-C11-C12-C13 -18° | 0.00 |
| 2 | C1-C2-O4-C5 180°; C2-O4-C5-C6 -123°; C8-C9-C10-C11 -175°; C10-C11-C12-C13 21° | 0.01 |
| 3 | C1-C2-O4-C5 -179°; C2-O4-C5-C6 -118°; C8-C9-C10-C11 6°; C10-C11-C12-C13 90° | 0.13 |
| 4 | C1-C2-O4-C5 180°; C2-O4-C5-C6 -120°; C8-C9-C10-C11 14°; C10-C11-C12-C13 -88° | 0.19 |
| 5 | C1-C2-O4-C5 180°; C2-O4-C5-C6 -61°; C8-C9-C10-C11 14°; C10-C11-C12-C13 -87° | 0.22 |

COC(=O)[C@]12CCCC[C@]1(C=O)NCSCC2:

| conformer | shape | relative energy (kcal/mol) |
| --- | --- | --- |
| 1 | C1-O2-C3-O4 -1°; O2-C3-C5-C6 -78°; C9-C10-C11-O12 89°; C3 on C5 axial; C17 on C5 equatorial; C11 on C10 axial; N13 on C10 equatorial | 0.00 |
| 2 | C1-O2-C3-O4 1°; O2-C3-C5-C6 -102°; C9-C10-C11-O12 -60°; C3 on C5 axial; C17 on C5 equatorial; C11 on C10 axial; N13 on C10 equatorial | 3.26 |
| 3 | C1-O2-C3-O4 0°; O2-C3-C5-C6 -84°; C9-C10-C11-O12 -60°; C3 on C5 axial; C17 on C5 equatorial; C11 on C10 axial; N13 on C10 equatorial | 3.39 |
| 4 | C1-O2-C3-O4 -3°; O2-C3-C5-C6 73°; C9-C10-C11-O12 -59°; C3 on C5 axial; C17 on C5 equatorial; C11 on C10 axial; N13 on C10 equatorial | 3.70 |
| 5 | C1-O2-C3-O4 -1°; O2-C3-C5-C6 90°; C9-C10-C11-O12 -81°; C3 on C5 axial; C17 on C5 equatorial; C11 on C10 axial; N13 on C10 equatorial | 3.99 |

CC#C[C@](O)(C#N)Cc1ccncc1:

| conformer | shape | relative energy (kcal/mol) |
| --- | --- | --- |
| 1 | C3-C4-O5-H18 -48°; C3-C4-C8-C9 59°; C4-C8-C9-C10 -92° | 0.00 |
| 2 | C3-C4-O5-H18 -49°; C3-C4-C8-C9 59°; C4-C8-C9-C10 -93° | 0.02 |
| 3 | C3-C4-O5-H18 -50°; C3-C4-C8-C9 178°; C4-C8-C9-C10 -95° | 0.60 |
| 4 | C3-C4-O5-H18 48°; C3-C4-C8-C9 -63°; C4-C8-C9-C10 -85° | 0.87 |

Cc1ccc(OCc2cn[nH]n2)cc1/C(CN)=N/C1CCCC1:

| conformer | shape | relative energy (kcal/mol) |
| --- | --- | --- |
| 1 | C4-C5-O6-C7 -179°; C5-O6-C7-C8 -72°; O6-C7-C8-C9 -50°; C13-C14-C15-C16 -42°; C14-C15-C16-N17 -55° | 0.00 |
| 2 | C4-C5-O6-C7 179°; C5-O6-C7-C8 -179°; O6-C7-C8-C9 19°; C13-C14-C15-C16 40°; C14-C15-C16-N17 -95° | 0.41 |
| 3 | C4-C5-O6-C7 -4°; C5-O6-C7-C8 -71°; O6-C7-C8-C9 -43°; C13-C14-C15-C16 38°; C14-C15-C16-N17 -97° | 0.65 |
| 4 | C4-C5-O6-C7 -3°; C5-O6-C7-C8 -71°; O6-C7-C8-C9 -43°; C13-C14-C15-C16 -120°; C14-C15-C16-N17 109° | 1.83 |
| 5 | C4-C5-O6-C7 -167°; C5-O6-C7-C8 68°; O6-C7-C8-C9 -107°; C13-C14-C15-C16 -115°; C14-C15-C16-N17 10° | 2.53 |

Cc1ccc(OCc2cn[nH]n2)cc1/C(CN)=N\C1CCCC1:

| conformer | shape | relative energy (kcal/mol) |
| --- | --- | --- |
| 1 | C4-C5-O6-C7 166°; C5-O6-C7-C8 -62°; O6-C7-C8-C9 -42°; C13-C14-C15-C16 -103°; C14-C15-C16-N17 -177° | 0.00 |
| 2 | C4-C5-O6-C7 -178°; C5-O6-C7-C8 179°; O6-C7-C8-C9 -41°; C13-C14-C15-C16 81°; C14-C15-C16-N17 -180° | 1.66 |
| 3 | C4-C5-O6-C7 173°; C5-O6-C7-C8 -69°; O6-C7-C8-C9 -36°; C13-C14-C15-C16 -82°; C14-C15-C16-N17 -72° | 1.80 |
| 4 | C4-C5-O6-C7 -176°; C5-O6-C7-C8 70°; O6-C7-C8-C9 46°; C13-C14-C15-C16 -75°; C14-C15-C16-N17 -51° | 2.45 |
| 5 | C4-C5-O6-C7 2°; C5-O6-C7-C8 72°; O6-C7-C8-C9 39°; C13-C14-C15-C16 78°; C14-C15-C16-N17 -79° | 3.28 |

COC(=O)CC(=O)OC(=O)Cc1ccccc1:

| conformer | shape | relative energy (kcal/mol) |
| --- | --- | --- |
| 1 | C1-O2-C3-O4 1°; O2-C3-C5-C6 -171°; C3-C5-C6-O7 131°; C5-C6-O8-C9 -23°; C6-O8-C9-O10 -27° | 0.00 |
| 2 | C1-O2-C3-O4 -3°; O2-C3-C5-C6 -44°; C3-C5-C6-O7 134°; C5-C6-O8-C9 139°; C6-O8-C9-O10 -4° | 0.20 |
| 3 | C1-O2-C3-O4 -1°; O2-C3-C5-C6 -177°; C3-C5-C6-O7 -131°; C5-C6-O8-C9 21°; C6-O8-C9-O10 20° | 0.61 |
| 4 | C1-O2-C3-O4 0°; O2-C3-C5-C6 -174°; C3-C5-C6-O7 -104°; C5-C6-O8-C9 -160°; C6-O8-C9-O10 -142° | 1.13 |
| 5 | C1-O2-C3-O4 -4°; O2-C3-C5-C6 -90°; C3-C5-C6-O7 18°; C5-C6-O8-C9 -37°; C6-O8-C9-O10 -20° | 1.77 |